Bonds broken and formed (computed, gas phase, 298.15 K, bond dissociation enthalpies in kcal/mol, machine-learned potential, ±0.5 kcal/mol):

FCOCC(F)(F)F + CCl -> CC(F)(F)F + FCOCCl
Broken: C-C in FCOCC(F)(F)F 95.6, C-Cl in CCl 83.6
Formed: C-C in CC(F)(F)F 102.9, C-Cl in FCOCCl 83.7
ΔH = 179.2 - 186.6 = -7.4 kcal/mol

CSC(CCC(N)=O)CC(N)=O + CCl -> CSC + NC(=O)CCC(Cl)CC(N)=O
Broken: S-C in CSC(CCC(N)=O)CC(N)=O 71.1, C-Cl in CCl 83.6
Formed: S-C in CSC 72.8, C-Cl in NC(=O)CCC(Cl)CC(N)=O 83.8
ΔH = 154.7 - 156.6 = -1.9 kcal/mol